**Bond lengths and angles of CC(C)(C[Si](C)(C)C)[C@H]1CCOCC[C@H](/N=C\Cc2nn[nH]n2)C1, calculated (isolated molecules, atoms numbered as in the SMILES, hydrogens last)**

bond: length (Å)
C1-C2: 1.530
C2-C3: 1.530
C2-C4: 1.540
C4-Si5: 1.881
Si5-C6: 1.875
Si5-C7: 1.871
Si5-C8: 1.877
C2-C9: 1.563
C9-C10: 1.535
C10-C11: 1.522
C11-O12: 1.420
O12-C13: 1.415
C13-C14: 1.518
C14-C15: 1.524
C15-N16: 1.464
N16=C17: 1.267
C17-C18: 1.517
C18-C19: 1.488
C19:N20: 1.356
N20:N21: 1.308
N21:N22: 1.316
N22:N23: 1.323
C15-C24: 1.538
C24-C9: 1.546
N23:C19: 1.328
C1-H25: 1.089
C1-H26: 1.093
C1-H27: 1.089
C3-H28: 1.090
C3-H29: 1.089
C3-H30: 1.091
C4-H31: 1.099
C4-H32: 1.094
C6-H33: 1.092
C6-H34: 1.091
C6-H35: 1.090
C7-H36: 1.090
C7-H37: 1.092
C7-H38: 1.091
C8-H39: 1.092
C8-H40: 1.092
C8-H41: 1.092
C9-H42: 1.096
C10-H43: 1.093
C10-H44: 1.091
C11-H45: 1.094
C11-H46: 1.092
C13-H47: 1.097
C13-H48: 1.091
C14-H49: 1.090
C14-H50: 1.093
C15-H51: 1.096
C17-H52: 1.090
C18-H53: 1.086
C18-H54: 1.090
N22-H55: 1.006
C24-H56: 1.089
C24-H57: 1.090

angle: value (degrees)
C1-C2-C3: 108.6
C1-C2-C4: 108.7
C1-C2-C9: 110.0
C3-C2-C4: 110.5
C3-C2-C9: 111.0
C4-C2-C9: 107.9
C2-C4-Si5: 125.0
C4-Si5-C6: 113.8
C4-Si5-C7: 114.3
C4-Si5-C8: 103.9
C6-Si5-C7: 108.9
C6-Si5-C8: 107.2
C7-Si5-C8: 108.2
C2-C9-C10: 112.9